## Isomers, calculated (isolated molecules, 298.15 K)

### C5H10N2O2S (±0.5 kcal/mol)

isomer: relative enthalpy (kcal/mol)
- CC(=O)NCC(=O)NCS: 0.0
- CN(CS)C(=O)CC(N)=O: 3.3
- CN(CC(N)=O)C(=O)CS: 5.3
- CC(=O)NC(=N)C[S@@](C)=O: 24.8
- CS(=O)(=O)C[C@@H](N)CC#N: 32.2
- CC[C@@](N)(C#N)S(C)(=O)=O: 35.7
- C[S@@](=O)C[C@](N)(O)CC#N: 36.8
- C[S@@](=O)[C@](O)(C#N)CCN: 47.5
- CC(=O)N[C@@H]1C[N@@]1[S@](C)=O: 50.0
- CC(=O)N[C@@H]1N[C@H]1[S@](C)=O: 51.5
- CS(=O)(=O)/C=C/C=N/CN: 56.9
- C[C@@H](C=[N+]=[N-])CS(C)(=O)=O: 67.1

### C6H10N2O5 (±0.2 kcal/mol)

- COC(=O)C/C(=N\C[N+](=O)[O-])OC: 0.0
- COC(=O)C/C(=N/C[N+](=O)[O-])OC: 4.1

### C10H14O (±0.2 kcal/mol)

- C=C(CC)CO/C=C/C#CC: 0.0
- C=C(CC)CO/C=C\C#CC: 0.5

### C8H14 (±0.18 kcal/mol)

- C=CC/C=C/C(C)C: 0.0
- C=CC/C=C\C(C)C: 1.2